# Acidities, calculated (gas phase, 298.15 K, machine-learned potential, ±0.02 eV)

## C[Si](C)(C)CC(O)=CBr

ion formed	atom	deprotonation enthalpy (eV)
C[Si](C)(C)CC([O-])=CBr	O	14.967

## C[Si](C)(C)CC(O)=Cc1ccc(F)cc1

ion formed	atom	deprotonation enthalpy (eV)
C[Si](C)(C)CC([O-])=Cc1ccc(F)cc1	O	14.608